**Geometry and vibrations of O=C(N[C@H]1CC[C@@H]2CCC[C@@H]21)c1ccccc1, C15H19NO (calculated, isolated molecules, Å, at the energy minimum)**

Frequencies (harmonic, cm-1): 27, 33, 58, 60, 98, 167, 188, 193, 227, 258, 311, 369, 387, 411, 417, 457, 469, 501, 555, 578, 593, 625, 678, 702, 717, 730, 797, 811, 815, 863, 864, 892, 906, 918, 937, 947, 954, 966, 995, 1004, 1012, 1017, 1021, 1046, 1048, 1066, 1085, 1097, 1108, 1138, 1164, 1174, 1177, 1198, 1199, 1211, 1227, 1243, 1263, 1284, 1306, 1310, 1325, 1326, 1332, 1338, 1346, 1349, 1351, 1364, 1374, 1412, 1480, 1492, 1493, 1498, 1507, 1512, 1523, 1550, 1629, 1652, 1728, 3025, 3028, 3032, 3037, 3040, 3044, 3059, 3071, 3091, 3092, 3104, 3108, 3119, 3177, 3186, 3197, 3207, 3213, 3636
Zero-point energy: 197.2 kcal/mol
Entropy at 298.15 K (vibrations below 60 cm^-1 counted as 60): 506.8 J/(mol K)
Rotational constants (GHz): 1.312, 0.208, 0.195

36
O=C(N[C@H]1CC[C@@H]2CCC[C@@H]21)c1ccccc1 C15H19NO
C -0.884 0.123 -0.197
O -0.231 -1.096 2.202
C -0.844 0.426 -1.699
C -2.941 1.184 -0.654
H -1.336 -0.857 -0.030
H 5.600 -0.288 3.655
C -2.889 0.222 -3.053
H -1.313 2.146 0.402
H 1.139 0.696 0.028
H -2.644 0.564 -4.060
H -3.602 2.046 -0.581
H -0.234 -1.637 -2.115
H -3.975 0.228 -2.957
C -0.793 -0.826 -2.583
H -2.057 2.125 -2.389
H 3.630 -0.622 5.113
H -0.313 -0.598 -3.536
C 0.656 -0.525 1.587
C 4.610 -0.330 3.225
H -3.556 0.289 -0.525
H -2.146 0.935 1.392
C 2.054 -0.445 2.116
H -2.422 -1.842 -3.657
C 3.168 -0.263 1.297
C 4.442 -0.208 1.850
N 0.440 0.067 0.382
H -2.696 -1.620 -1.934
C -1.823 1.178 0.382
C -2.208 1.116 -2.008
C 3.501 -0.520 4.045
H 5.302 -0.080 1.208
C -2.267 -1.157 -2.825
H 3.054 -0.202 0.223
H 1.355 -0.746 4.107
H -0.006 1.098 -1.903
C 2.229 -0.584 3.492